Calculated reaction enthalpies from bond strengths (isolated molecules, 298.15 K, bond dissociation enthalpies in kcal/mol, from a machine-learned potential, ±0.5 kcal/mol)

CCc1ccc2nc(N(C)C)[nH]c2c1 + C -> CCC + CN(C)c1nc2ccccc2[nH]1; broken C-C in CCc1ccc2nc(N(C)C)[nH]c2c1 102.2, C-H in C 104.7; formed C-C in CCC 89.0, C-H in CN(C)c1nc2ccccc2[nH]1 113.2; ΔH 206.9 - 202.2 = 4.7 kcal/mol

Nc1ncccc1Cl + [H][H] -> Cl + Nc1ccccn1; broken Cl-C in Nc1ncccc1Cl 97.5, H-H in [H][H] 104.1; formed Cl-H in Cl 103.0, C-H in Nc1ccccn1 112.9; ΔH 201.6 - 215.9 = -14.3 kcal/mol

Nc1cnc(C(F)(F)F)nc1 + N -> NC(F)(F)F + Nc1cncnc1; broken C-C in Nc1cnc(C(F)(F)F)nc1 105.4, N-H in N 107.2; formed C-N in NC(F)(F)F 104.3, C-H in Nc1cncnc1 110.0; ΔH 212.6 - 214.3 = -1.7 kcal/mol